## Computed enthalpies of isomers (isolated molecules, 298.15 K)

### C12H18N2O (±1 kJ/mol)

isomer                                relative enthalpy (kJ/mol)
c1nnc(CC2C[C@@H]3CCCC[C@H]3C2)o1      0
c1nnc(C[C@@H]2C[C@H]3CCCC[C@H]3C2)o1  3
c1nnc(C[C@H]2C[C@H]3CCCC[C@H]3C2)o1   3

### C10H10OS (±2 kJ/mol)

isomer                     relative enthalpy (kJ/mol)
CSc1ccc2cc(C)oc2c1         0
O=CCC(=S)Cc1ccccc1         62
O=Cc1ccc(S)cc1C1CC1        87
COc1ccc(C=C=CS)cc1         182
C#CC[C@@H](C=O)Cc1cccs1    197
CC(=O)C[C@@H]1C=C1c1cccs1  221
C#CC[C@@H](O)/C=C/c1cccs1  222
CS[C@@H]1C=C1Oc1ccccc1     282

### C15H20F2N2O2S2 (±1.4 kJ/mol)

isomer                                                 relative enthalpy (kJ/mol)
O=S(=O)(N[C@@]1(C(F)F)CCS[C@@H]2NCCC[C@@H]21)c1ccccc1  0
O=S(=O)(N[C@@]1(C(F)F)CCS[C@H]2NCCC[C@@H]21)c1ccccc1   3
O=S(=O)(N[C@@]1(C(F)F)CCS[C@@H]2NCCC[C@H]21)c1ccccc1   8
O=S(=O)(N[C@@]1(C(F)F)CCS[C@H]2NCCC[C@H]21)c1ccccc1    11